**Conformers (calculated, gas phase, atoms numbered as in the SMILES, hydrogens last, from a machine-learned potential, ±0.4 kJ/mol)**

O=C(O)C[C@H]1C=C1c1ccncc1:

{"conformer": "1", "shape": "O1-C2-O3-H14 1°; O1-C2-C4-C5 5°; C2-C4-C5-C6 -151°; C6-C7-C8-C9 -175°", "relative_energy_kj_per_mol": 0.00}
{"conformer": "2", "shape": "O1-C2-O3-H14 0°; O1-C2-C4-C5 76°; C2-C4-C5-C6 -158°; C6-C7-C8-C9 171°", "relative_energy_kj_per_mol": 4.59}
{"conformer": "3", "shape": "O1-C2-O3-H14 0°; O1-C2-C4-C5 1°; C2-C4-C5-C6 84°; C6-C7-C8-C9 3°", "relative_energy_kj_per_mol": 6.17}
{"conformer": "4", "shape": "O1-C2-O3-H14 1°; O1-C2-C4-C5 -101°; C2-C4-C5-C6 80°; C6-C7-C8-C9 -180°", "relative_energy_kj_per_mol": 7.59}

O=CC1=C[C@H]1C(=O)O:

{"conformer": "1", "shape": "O1-C2-C3-C4 -178°; C4-C5-C6-O7 26°; C5-C6-O8-H12 -179°", "relative_energy_kj_per_mol": 0.00}
{"conformer": "2", "shape": "O1-C2-C3-C4 -179°; C4-C5-C6-O7 -149°; C5-C6-O8-H12 179°", "relative_energy_kj_per_mol": 2.53}
{"conformer": "3", "shape": "O1-C2-C3-C4 19°; C4-C5-C6-O7 33°; C5-C6-O8-H12 -180°", "relative_energy_kj_per_mol": 4.60}
{"conformer": "4", "shape": "O1-C2-C3-C4 12°; C4-C5-C6-O7 -149°; C5-C6-O8-H12 -180°", "relative_energy_kj_per_mol": 6.72}

O=CC1=C[C@H]1C=O:

{"conformer": "1", "shape": "O1-C2-C3-C4 176°; C4-C5-C6-O7 -147°", "relative_energy_kj_per_mol": 0.00}
{"conformer": "2", "shape": "O1-C2-C3-C4 -7°; C4-C5-C6-O7 -151°", "relative_energy_kj_per_mol": 3.87}

O=CC1=C[C@H]1c1cccs1:

{"conformer": "1", "shape": "O1-C2-C3-C4 -165°; C4-C5-C6-C7 89°", "relative_energy_kj_per_mol": 0.00}
{"conformer": "2", "shape": "O1-C2-C3-C4 23°; C4-C5-C6-C7 31°", "relative_energy_kj_per_mol": 1.36}

O=C[C@H]1C=C1CC(=O)O:

{"conformer": "1", "shape": "O1-C2-C3-C4 152°; C4-C5-C6-C7 128°; C5-C6-C7-O8 -7°; C6-C7-O9-H15 179°", "relative_energy_kj_per_mol": 0.00}
{"conformer": "2", "shape": "O1-C2-C3-C4 152°; C4-C5-C6-C7 1°; C5-C6-C7-O8 -3°; C6-C7-O9-H15 179°", "relative_energy_kj_per_mol": 0.48}
{"conformer": "3", "shape": "O1-C2-C3-C4 -47°; C4-C5-C6-C7 57°; C5-C6-C7-O8 -145°; C6-C7-O9-H15 -3°; hydrogen bond O9-H···O1 1.81 Å", "relative_energy_kj_per_mol": 2.78}
{"conformer": "4", "shape": "O1-C2-C3-C4 154°; C4-C5-C6-C7 142°; C5-C6-C7-O8 151°; C6-C7-O9-H15 -179°", "relative_energy_kj_per_mol": 3.34}

O=[N+]([O-])C1=C[C@H]1CO:

{"conformer": "1", "shape": "O1-N2-C4-C5 55°; C5-C6-C7-O8 38°; C6-C7-O8-H13 68°", "relative_energy_kj_per_mol": 0.00}
{"conformer": "2", "shape": "O1-N2-C4-C5 -148°; C5-C6-C7-O8 141°; C6-C7-O8-H13 -55°", "relative_energy_kj_per_mol": 0.56}
{"conformer": "3", "shape": "O1-N2-C4-C5 -7°; C5-C6-C7-O8 39°; C6-C7-O8-H13 -65°", "relative_energy_kj_per_mol": 6.13}
{"conformer": "4", "shape": "O1-N2-C4-C5 -4°; C5-C6-C7-O8 -89°; C6-C7-O8-H13 64°", "relative_energy_kj_per_mol": 6.27}
{"conformer": "5", "shape": "O1-N2-C4-C5 179°; C5-C6-C7-O8 -81°; C6-C7-O8-H13 -73°", "relative_energy_kj_per_mol": 7.02}